# Acidities (calculated, isolated molecules, 298.15 K, from a machine-learned potential, ±2 kJ/mol)

## COc1ccc(OC(C)=O)nn1

| ion formed | atom | deprotonation enthalpy (kJ/mol) |
| --- | --- | --- |
| [CH2-]C(=O)Oc1ccc(OC)nn1 | C | 1491 |

## OCCC(O)CC1CC1

| ion formed | atom | deprotonation enthalpy (kJ/mol) |
| --- | --- | --- |
| [O-]C(CCO)CC1CC1 | O | 1496 |
| [O-]CCC(O)CC1CC1 | O | 1505 |